Calculated geometry (gas phase, Å, at the energy minimum)

S=C(Cl)CCCl, C3H4Cl2S:

10
S=C(Cl)CCCl
S 0.9752 -1.3296 -1.7029
C 0.5892 0.1517 -1.2282
Cl 1.0700 1.5640 -2.1352
C -0.2322 0.5433 -0.0292
C -0.4690 -0.5616 0.9742
Cl 1.0149 -0.9231 1.8951
H -1.1958 0.8943 -0.4124
H 0.2403 1.4005 0.4508
H -0.7751 -1.4829 0.4892
H -1.2175 -0.2567 1.6987

Rotational constants (GHz): 3.011, 1.041, 0.887

S=C(Cl)CCl, C2H2Cl2S:

7
S=C(Cl)CCl
S 1.3275 -1.4434 -1.0719
C 0.1407 -0.7997 -0.2037
Cl -1.2050 -1.7207 0.3818
C 0.0871 0.6406 0.2192
Cl -1.3090 1.4663 -0.5130
H 0.9852 1.1486 -0.1106
H -0.0265 0.7083 1.2983

Rotational constants (GHz): 3.299, 1.704, 1.211

S=C(S)Cc1ccco1, C6H6OS2:

15
S=C(S)Cc1ccco1
S -3.1377 -1.9067 0.8653
C -1.6549 -1.5602 0.2984
S -0.3359 -2.6472 0.6103
C -1.3801 -0.3380 -0.5639
C -0.1262 0.3816 -0.2364
C 1.0324 0.5911 -0.9142
C 1.8854 1.3349 -0.0354
C 1.1775 1.5132 1.1051
O -0.0514 0.9401 1.0025
H 0.6350 -1.9037 0.0524
H -2.2455 0.3169 -0.4746
H -1.3171 -0.6733 -1.6009
H 1.2468 0.2622 -1.9161
H 2.8827 1.6859 -0.2293
H 1.3891 2.0031 2.0369

Rotational constants (GHz): 2.492, 0.702, 0.638

S=CCCCl, C3H5ClS:

10
S=CCCCl
S 1.0628 -0.1731 -2.5072
C 0.9587 0.2423 -0.9508
C -0.3199 0.5169 -0.2234
C -0.6106 -0.5308 0.8404
Cl 0.6307 -0.5274 2.1264
H 1.8621 0.3151 -0.3499
H -0.2569 1.4958 0.2575
H -1.1458 0.5251 -0.9345
H -0.6203 -1.5304 0.4156
H -1.5608 -0.3336 1.3260

Rotational constants (GHz): 9.302, 1.244, 1.165

S=CCCc1ccccc1, C9H10S:

20
S=CCCc1ccccc1
S -0.2411 -2.3271 -3.3490
C -0.1858 -1.8311 -1.8121
C -1.3736 -1.5978 -0.9371
C -1.5339 -0.1049 -0.5917
C -0.3620 0.4502 0.1720
C 0.6211 1.2042 -0.4667
C 1.7220 1.6823 0.2375
C 1.8530 1.4109 1.5943
C 0.8757 0.6630 2.2433
C -0.2215 0.1872 1.5354
H 0.7789 -1.6119 -1.3576
H -1.2342 -2.1574 -0.0073
H -2.2692 -1.9644 -1.4355
H -2.4444 0.0089 -0.0020
H -1.6736 0.4561 -1.5166
H 0.5226 1.4197 -1.5231
H 2.4743 2.2663 -0.2736
H 2.7070 1.7816 2.1428
H 0.9668 0.4538 3.2999
H -0.9821 -0.3897 2.0471

Rotational constants (GHz): 2.518, 0.572, 0.518

S=CCS, C2H4S2:

8
S=CCS
S 1.6547 0.1663 -1.5847
C 0.2666 0.5081 -0.8348
C -0.4912 -0.4535 0.0147
S -0.4842 0.1285 1.7378
H -0.1642 1.5053 -0.8967
H -1.5444 -0.4652 -0.2684
H -0.0809 -1.4560 -0.0577
H 0.8437 0.0666 1.8897

Rotational constants (GHz): 17.375, 1.874, 1.802